Computed geometry (isolated molecules, Å, at the energy minimum):

40
C13H17F3NO5P
C 2.240 -3.438 -0.279
H -1.567 -2.699 1.329
H -0.097 3.213 1.015
F 2.479 -4.672 0.182
C -1.933 -0.373 -0.936
O -4.004 -0.995 -1.925
H 1.296 0.581 2.492
P -1.595 3.082 -0.909
H -0.739 4.792 0.573
C -1.326 -1.824 0.739
H 2.239 0.111 0.471
C -1.477 4.194 -2.362
N -2.187 -1.461 -0.202
C 1.388 0.786 0.574
H 2.831 -2.214 3.244
O 1.325 1.325 1.885
C -0.165 -1.104 0.959
H 0.464 1.951 -1.646
H -0.953 1.508 -2.601
F 3.153 -3.141 -1.180
O 0.706 -1.473 1.971
O -3.013 0.812 -2.741
H 0.589 4.092 -0.370
C 2.123 -3.013 3.038
C -3.016 -0.102 -1.959
H 2.664 -3.946 2.909
O 2.292 -2.516 0.696
H 1.431 -3.107 3.872
H -0.449 4.306 -2.710
H 1.544 1.630 -0.087
H -3.773 -1.622 -1.215
C -0.586 1.669 -1.592
H 0.655 -3.473 1.506
F 1.048 -3.482 -0.881
H -1.867 5.176 -2.095
C -0.788 0.430 -0.775
C 0.124 0.039 0.220
C 1.364 -2.693 1.783
C -0.331 3.864 0.172
H -2.089 3.789 -3.167
SMILES: C[C@@H](Oc1cnc(C(=O)O)c(CP(C)C)c1CO)OC(F)(F)F